Computed positions (Å) and forces (kJ/mol/Å, ±0.9), a distorted molecule. Atoms in the order of the SMILES, hydrogens last

# NC[C@H](O)/C=C/C(=O)F

Energy above the relaxed shape: 712.4 kJ/mol

17
positions, forces
N -0.498 -0.263 2.753 363.4 -140.7 31.1
C 0.250 0.307 1.647 28.8 -411.3 -352.7
C -0.715 0.240 0.453 1124.0 -999.7 54.5
O -1.222 -1.263 0.215 83.9 26.7 610.6
C -0.207 0.428 -0.881 666.3 407.8 -413.7
C 0.269 -0.292 -1.954 -345.5 -608.3 649.1
C 0.951 0.105 -3.063 -291.3 -820.3 -241.6
O 1.025 -0.587 -4.027 75.5 -208.9 -156.4
F 1.256 1.213 -3.153 387.9 1238.9 -23.4
H 0.327 -0.548 3.393 -248.6 83.8 -38.5
H -0.964 0.560 2.998 -113.0 88.3 197.5
H 1.185 -0.385 1.314 -222.2 124.7 76.6
H 0.673 1.231 1.743 74.4 263.5 65.3
H -1.471 0.575 0.214 -1375.7 722.7 -75.6
H -1.247 -1.576 1.346 -4.0 125.4 -458.1
H 0.360 1.622 -1.078 -213.1 -278.4 87.2
H 0.137 -1.567 -1.922 9.4 386.0 -12.0